## Enthalpies of isomers, calculated (gas phase, 298.15 K)

### C11H15N7O2S (±0.013 eV)

isomer: ΔH relative to the lowest isomer listed (eV)
- ON[C@H]1N[C@@H](Oc2cscn2)CC[C@H]1/N=C/n1cncn1: 0.239
- ON[C@H]1N[C@H](Oc2cscn2)CC[C@@H]1/N=C\n1cncn1: 0.188
- ON[C@H]1N[C@H](Oc2cscn2)CC[C@@H]1/N=C/n1cncn1: 0.058
- ON[C@H]1N[C@H](Oc2cscn2)CC[C@H]1/N=C/n1cncn1: 0.000

### C8H10N2 (±0.009 eV)

- N/C=N\Cc1ccccc1: 0.049
- N/C=N/Cc1ccccc1: 0.000

### C4H5ClO3 (±0.016 eV)

- O=C(CO)C(=O)CCl: 1.006
- O=C[C@H](O)C(=O)CCl: 0.940
- O=C(O)C[C@H]1O[C@H]1Cl: 0.895
- O=CCOC(=O)CCl: 0.683
- O=C(O)/C=C/[C@H](O)Cl: 0.321
- O=C(O)C/C(O)=C/Cl: 0.207
- O=C1O[C@H](Cl)C[C@H]1O: 0.155
- O=C1O[C@H](O)C[C@H]1Cl: 0.000

### C11H16N2O6S2 (±0.04 eV)

- COC(=O)c1cc(S(C)(=O)=O)c(C(C)C)nc1S(N)(=O)=O: 0.626
- COC(=O)[C@H]1COC[C@H]1[C@@H](O)c1cc(S)c(S(N)(=O)=O)[nH]1: 0.611
- CCc1cc(SCCO)c(S(=O)(=O)NC(=O)OC)c(O)n1: 0.000